Isomers of C8H11N3O (computed, isolated molecules, 298.15 K, ±0.9 kJ/mol)

isomer,enthalpy above the lowest of these (kJ/mol)
NC/C(=N\O)c1ccc(N)cc1,0.0
NC/C(=N/O)c1ccc(N)cc1,3.7